# Deprotonation enthalpies of CS(=O)(=O)CC(=O)c1cccc(F)c1, calculated (isolated molecules, 298.15 K, machine-learned potential, ±2 kJ/mol)

ion formed	atom	deprotonation enthalpy (kJ/mol)
CS(=O)(=O)[CH-]C(=O)c1cccc(F)c1	C	1392.8
[CH2-]S(=O)(=O)CC(=O)c1cccc(F)c1	C	1492.9